Bond strengths (computed, gas phase, 298.15 K, some bonds left out, ±0.5 kcal/mol)

CC(=CC(=O)O)c1ccncc1

{"bond": "C-C", "radicals_formed": "[CH3] + O=C(O)C=[C]c1ccncc1", "bond_dissociation_enthalpy_kcal_per_mol": 95.0}
{"bond": "C-C", "radicals_formed": "[CH]=C(C)c1ccncc1 + O=[C]O", "bond_dissociation_enthalpy_kcal_per_mol": 104.1}
{"bond": "C-O", "radicals_formed": "CC(=C[C]=O)c1ccncc1 + [OH]", "bond_dissociation_enthalpy_kcal_per_mol": 107.5}
{"bond": "C-C", "radicals_formed": "C[C]=CC(=O)O + [c]1ccncc1", "bond_dissociation_enthalpy_kcal_per_mol": 111.2}
{"bond": "C-H", "radicals_formed": "[CH2]C(=CC(=O)O)c1ccncc1 + [H]", "bond_dissociation_enthalpy_kcal_per_mol": 86.6}
{"bond": "C-H", "radicals_formed": "CC(=[C]C(=O)O)c1ccncc1 + [H]", "bond_dissociation_enthalpy_kcal_per_mol": 111.1}
{"bond": "O-H", "radicals_formed": "CC(=CC([O])=O)c1ccncc1 + [H]", "bond_dissociation_enthalpy_kcal_per_mol": 109.3}
{"bond": "C-H", "radicals_formed": "CC(=CC(=O)O)c1[c]cncc1 + [H]", "bond_dissociation_enthalpy_kcal_per_mol": 112.8}
{"bond": "C-H", "radicals_formed": "CC(=CC(=O)O)c1c[c]ncc1 + [H]", "bond_dissociation_enthalpy_kcal_per_mol": 107.6}

CC(=CC(C)(C)C)OC(F)(F)F

{"bond": "C-C", "radicals_formed": "[CH3] + CC(C)(C)C=[C]OC(F)(F)F", "bond_dissociation_enthalpy_kcal_per_mol": 101.5}
{"bond": "C-C", "radicals_formed": "[CH]=C(C)OC(F)(F)F + C[C](C)C", "bond_dissociation_enthalpy_kcal_per_mol": 98.0}
{"bond": "C-C", "radicals_formed": "C[C](C)C=C(C)OC(F)(F)F + [CH3]", "bond_dissociation_enthalpy_kcal_per_mol": 73.1}
{"bond": "C-O", "radicals_formed": "C[C]=CC(C)(C)C + [O]C(F)(F)F", "bond_dissociation_enthalpy_kcal_per_mol": 105.8}
{"bond": "C-F", "radicals_formed": "CC(=CC(C)(C)C)O[C](F)F + [F]", "bond_dissociation_enthalpy_kcal_per_mol": 126.9}
{"bond": "C-H", "radicals_formed": "[CH2]C(=CC(C)(C)C)OC(F)(F)F + [H]", "bond_dissociation_enthalpy_kcal_per_mol": 89.4}
{"bond": "C-H", "radicals_formed": "CC(=[C]C(C)(C)C)OC(F)(F)F + [H]", "bond_dissociation_enthalpy_kcal_per_mol": 109.3}
{"bond": "C-H", "radicals_formed": "[CH2]C(C)(C)C=C(C)OC(F)(F)F + [H]", "bond_dissociation_enthalpy_kcal_per_mol": 102.3}

CC(=CC(C)C)c1ccc(C(F)(F)F)cc1

{"bond": "C-C", "radicals_formed": "[CH3] + CC(C)C=[C]c1ccc(C(F)(F)F)cc1", "bond_dissociation_enthalpy_kcal_per_mol": 92.2}
{"bond": "C-C", "radicals_formed": "[CH]=C(C)c1ccc(C(F)(F)F)cc1 + C[CH]C", "bond_dissociation_enthalpy_kcal_per_mol": 98.7}
{"bond": "C-C", "radicals_formed": "C[CH]C=C(C)c1ccc(C(F)(F)F)cc1 + [CH3]", "bond_dissociation_enthalpy_kcal_per_mol": 69.5}
{"bond": "C-C", "radicals_formed": "C[C]=CC(C)C + FC(F)(F)c1cc[c]cc1", "bond_dissociation_enthalpy_kcal_per_mol": 112.7}
{"bond": "C-C", "radicals_formed": "CC(=CC(C)C)c1cc[c]cc1 + F[C](F)F", "bond_dissociation_enthalpy_kcal_per_mol": 111.0}
{"bond": "C-F", "radicals_formed": "CC(=CC(C)C)c1ccc([C](F)F)cc1 + [F]", "bond_dissociation_enthalpy_kcal_per_mol": 118.8}
{"bond": "C-H", "radicals_formed": "[CH2]C(=CC(C)C)c1ccc(C(F)(F)F)cc1 + [H]", "bond_dissociation_enthalpy_kcal_per_mol": 87.4}
{"bond": "C-H", "radicals_formed": "CC(=[C]C(C)C)c1ccc(C(F)(F)F)cc1 + [H]", "bond_dissociation_enthalpy_kcal_per_mol": 107.6}
{"bond": "C-H", "radicals_formed": "C[C](C)C=C(C)c1ccc(C(F)(F)F)cc1 + [H]", "bond_dissociation_enthalpy_kcal_per_mol": 82.1}
{"bond": "C-H", "radicals_formed": "[CH2]C(C)C=C(C)c1ccc(C(F)(F)F)cc1 + [H]", "bond_dissociation_enthalpy_kcal_per_mol": 102.1}
{"bond": "C-H", "radicals_formed": "CC(=CC(C)C)c1[c]cc(C(F)(F)F)cc1 + [H]", "bond_dissociation_enthalpy_kcal_per_mol": 112.5}
{"bond": "C-H", "radicals_formed": "CC(=CC(C)C)c1c[c]c(C(F)(F)F)cc1 + [H]", "bond_dissociation_enthalpy_kcal_per_mol": 113.8}

CC(=CC(F)F)CCl

{"bond": "C-C", "radicals_formed": "[CH3] + FC(F)C=[C]CCl", "bond_dissociation_enthalpy_kcal_per_mol": 99.3}
{"bond": "C-C", "radicals_formed": "[CH]=C(C)CCl + F[CH]F", "bond_dissociation_enthalpy_kcal_per_mol": 104.5}
{"bond": "C-F", "radicals_formed": "CC(=C[CH]F)CCl + [F]", "bond_dissociation_enthalpy_kcal_per_mol": 104.2}
{"bond": "C-C", "radicals_formed": "C[C]=CC(F)F + [CH2]Cl", "bond_dissociation_enthalpy_kcal_per_mol": 95.4}
{"bond": "C-Cl", "radicals_formed": "[CH2]C(C)=CC(F)F + [Cl]", "bond_dissociation_enthalpy_kcal_per_mol": 70.1}
{"bond": "C-H", "radicals_formed": "[CH2]C(=CC(F)F)CCl + [H]", "bond_dissociation_enthalpy_kcal_per_mol": 89.1}
{"bond": "C-H", "radicals_formed": "CC(=[C]C(F)F)CCl + [H]", "bond_dissociation_enthalpy_kcal_per_mol": 112.3}
{"bond": "C-H", "radicals_formed": "CC(=C[C](F)F)CCl + [H]", "bond_dissociation_enthalpy_kcal_per_mol": 90.1}
{"bond": "C-H", "radicals_formed": "CC([CH]Cl)=CC(F)F + [H]", "bond_dissociation_enthalpy_kcal_per_mol": 85.3}

CC(=CC(N)=O)C(F)F

{"bond": "C-C", "radicals_formed": "[CH3] + NC(=O)C=[C]C(F)F", "bond_dissociation_enthalpy_kcal_per_mol": 103.2}
{"bond": "C-C", "radicals_formed": "[CH]=C(C)C(F)F + N[C]=O", "bond_dissociation_enthalpy_kcal_per_mol": 98.4}
{"bond": "C-N", "radicals_formed": "CC(=C[C]=O)C(F)F + [NH2]", "bond_dissociation_enthalpy_kcal_per_mol": 97.5}
{"bond": "C-C", "radicals_formed": "C[C]=CC(N)=O + F[CH]F", "bond_dissociation_enthalpy_kcal_per_mol": 100.3}
{"bond": "C-F", "radicals_formed": "CC([CH]F)=CC(N)=O + [F]", "bond_dissociation_enthalpy_kcal_per_mol": 102.9}
{"bond": "C-H", "radicals_formed": "[CH2]C(=CC(N)=O)C(F)F + [H]", "bond_dissociation_enthalpy_kcal_per_mol": 87.0}
{"bond": "C-H", "radicals_formed": "CC(=[C]C(N)=O)C(F)F + [H]", "bond_dissociation_enthalpy_kcal_per_mol": 109.1}
{"bond": "N-H", "radicals_formed": "CC(=CC([NH])=O)C(F)F + [H]", "bond_dissociation_enthalpy_kcal_per_mol": 111.7}
{"bond": "C-H", "radicals_formed": "CC(=CC(N)=O)[C](F)F + [H]", "bond_dissociation_enthalpy_kcal_per_mol": 88.7}

CC(=CC1CCC1)c1ccc(C(F)(F)F)cc1

{"bond": "C-C", "radicals_formed": "[CH3] + FC(F)(F)c1ccc([C]=CC2CCC2)cc1", "bond_dissociation_enthalpy_kcal_per_mol": 92.7}
{"bond": "C-C", "radicals_formed": "[CH]=C(C)c1ccc(C(F)(F)F)cc1 + [CH]1CCC1", "bond_dissociation_enthalpy_kcal_per_mol": 102.0}
{"bond": "C-C", "radicals_formed": "C[C]=CC1CCC1 + FC(F)(F)c1cc[c]cc1", "bond_dissociation_enthalpy_kcal_per_mol": 113.1}
{"bond": "C-C", "radicals_formed": "CC(=CC1CCC1)c1cc[c]cc1 + F[C](F)F", "bond_dissociation_enthalpy_kcal_per_mol": 110.9}
{"bond": "C-F", "radicals_formed": "CC(=CC1CCC1)c1ccc([C](F)F)cc1 + [F]", "bond_dissociation_enthalpy_kcal_per_mol": 118.8}
{"bond": "C-H", "radicals_formed": "[CH2]C(=CC1CCC1)c1ccc(C(F)(F)F)cc1 + [H]", "bond_dissociation_enthalpy_kcal_per_mol": 87.3}
{"bond": "C-H", "radicals_formed": "CC(=[C]C1CCC1)c1ccc(C(F)(F)F)cc1 + [H]", "bond_dissociation_enthalpy_kcal_per_mol": 107.6}
{"bond": "C-H", "radicals_formed": "CC(=C[C]1CCC1)c1ccc(C(F)(F)F)cc1 + [H]", "bond_dissociation_enthalpy_kcal_per_mol": 81.5}
{"bond": "C-H", "radicals_formed": "CC(=CC1[CH]CC1)c1ccc(C(F)(F)F)cc1 + [H]", "bond_dissociation_enthalpy_kcal_per_mol": 100.6}
{"bond": "C-H", "radicals_formed": "CC(=CC1C[CH]C1)c1ccc(C(F)(F)F)cc1 + [H]", "bond_dissociation_enthalpy_kcal_per_mol": 100.4}
{"bond": "C-H", "radicals_formed": "CC(=CC1CCC1)c1[c]cc(C(F)(F)F)cc1 + [H]", "bond_dissociation_enthalpy_kcal_per_mol": 112.6}
{"bond": "C-H", "radicals_formed": "CC(=CC1CCC1)c1c[c]c(C(F)(F)F)cc1 + [H]", "bond_dissociation_enthalpy_kcal_per_mol": 113.8}

CC(=CC1CO1)S(C)=O

{"bond": "C-C", "radicals_formed": "[CH3] + CS(=O)[C]=CC1CO1", "bond_dissociation_enthalpy_kcal_per_mol": 100.6}
{"bond": "C-C", "radicals_formed": "[CH]=C(C)S(C)=O + [CH]1CO1", "bond_dissociation_enthalpy_kcal_per_mol": 106.7}
{"bond": "C-S", "radicals_formed": "C[C]=CC1CO1 + C[S]=O", "bond_dissociation_enthalpy_kcal_per_mol": 61.9}
{"bond": "C-S", "radicals_formed": "CC(=CC1CO1)[S]=O + [CH3]", "bond_dissociation_enthalpy_kcal_per_mol": 51.6}
{"bond": "C-H", "radicals_formed": "[CH2]C(=CC1CO1)S(C)=O + [H]", "bond_dissociation_enthalpy_kcal_per_mol": 88.1}
{"bond": "C-H", "radicals_formed": "CC(=[C]C1CO1)S(C)=O + [H]", "bond_dissociation_enthalpy_kcal_per_mol": 107.9}
{"bond": "C-H", "radicals_formed": "CC(=C[C]1CO1)S(C)=O + [H]", "bond_dissociation_enthalpy_kcal_per_mol": 90.6}
{"bond": "C-H", "radicals_formed": "CC(=CC1[CH]O1)S(C)=O + [H]", "bond_dissociation_enthalpy_kcal_per_mol": 105.0}
{"bond": "C-H", "radicals_formed": "[CH2]S(=O)C(C)=CC1CO1 + [H]", "bond_dissociation_enthalpy_kcal_per_mol": 102.2}

CC(=CC1CO1)c1ccc(C(F)(F)F)cc1

{"bond": "C-C", "radicals_formed": "[CH3] + FC(F)(F)c1ccc([C]=CC2CO2)cc1", "bond_dissociation_enthalpy_kcal_per_mol": 93.3}
{"bond": "C-C", "radicals_formed": "[CH]=C(C)c1ccc(C(F)(F)F)cc1 + [CH]1CO1", "bond_dissociation_enthalpy_kcal_per_mol": 107.3}
{"bond": "C-C", "radicals_formed": "C[C]=CC1CO1 + FC(F)(F)c1cc[c]cc1", "bond_dissociation_enthalpy_kcal_per_mol": 112.7}
{"bond": "C-C", "radicals_formed": "CC(=CC1CO1)c1cc[c]cc1 + F[C](F)F", "bond_dissociation_enthalpy_kcal_per_mol": 110.7}
{"bond": "C-F", "radicals_formed": "CC(=CC1CO1)c1ccc([C](F)F)cc1 + [F]", "bond_dissociation_enthalpy_kcal_per_mol": 118.3}
{"bond": "C-H", "radicals_formed": "[CH2]C(=CC1CO1)c1ccc(C(F)(F)F)cc1 + [H]", "bond_dissociation_enthalpy_kcal_per_mol": 87.2}
{"bond": "C-H", "radicals_formed": "CC(=[C]C1CO1)c1ccc(C(F)(F)F)cc1 + [H]", "bond_dissociation_enthalpy_kcal_per_mol": 108.5}
{"bond": "C-H", "radicals_formed": "CC(=C[C]1CO1)c1ccc(C(F)(F)F)cc1 + [H]", "bond_dissociation_enthalpy_kcal_per_mol": 87.9}
{"bond": "C-H", "radicals_formed": "CC(=CC1[CH]O1)c1ccc(C(F)(F)F)cc1 + [H]", "bond_dissociation_enthalpy_kcal_per_mol": 103.3}
{"bond": "C-H", "radicals_formed": "CC(=CC1CO1)c1[c]cc(C(F)(F)F)cc1 + [H]", "bond_dissociation_enthalpy_kcal_per_mol": 112.4}
{"bond": "C-H", "radicals_formed": "CC(=CC1CO1)c1c[c]c(C(F)(F)F)cc1 + [H]", "bond_dissociation_enthalpy_kcal_per_mol": 113.9}